# Proton affinities of CC(=O)OOC(=O)CC(=O)O (computed, isolated molecules, 298.15 K, ±2 kJ/mol)

| ion formed | atom | proton affinity (kJ/mol) |
| --- | --- | --- |
| CC(=[OH+])OOC(=O)CC(=O)O | O | 850 |
| CC(=O)OOC(=O)CC(O)=[OH+] | O | 847 |
| CC(=O)OOC(=[OH+])CC(=O)O | O | 833 |